Bond dissociation enthalpies (computed, gas phase, 298.15 K, machine-learned potential, ±0.5 kcal/mol)

c1snc2c1SCC2

bond: radicals formed; bond dissociation enthalpy (kcal/mol)
C-H: [c]1snc2c1SCC2 + hydrogen atom, [H]; 117.7
C-H: [CH]1Cc2nscc2S1 + hydrogen atom, [H]; 91.6
C-H: [CH]1CSc2csnc21 + hydrogen atom, [H]; 86.6

NCNC(=O)NB(O)O

B-O: NCNC(=O)N[B]O + hydroxyl radical, [OH]; 150.8
B-N: [NH]C(=O)NCN + O[B]O; 135.7
O-H: NCNC(=O)NB([O])O + hydrogen atom, [H]; 120.9
N-H: NCNC(=O)[N]B(O)O + hydrogen atom, [H]; 116.0
C-N: NCN[C]=O + [NH]B(O)O; 112.0
N-H: NC[N]C(=O)NB(O)O + hydrogen atom, [H]; 105.3
N-H: [NH]CNC(=O)NB(O)O + hydrogen atom, [H]; 103.1
C-N: [NH]CN + O=[C]NB(O)O; 98.6
C-H: N[CH]NC(=O)NB(O)O + hydrogen atom, [H]; 93.4
C-N: [CH2]N + [NH]C(=O)NB(O)O; 90.4
C-N: amino radical, [NH2] + [CH2]NC(=O)NB(O)O; 83.9

CCC(C)(C[Si](C)(C)C)c1ccc(P(C)C)c2cccnc12

C-H: CCC(C)(C[Si](C)(C)C)c1ccc(P(C)C)c2c[c]cnc12 + hydrogen atom, [H]; 113.1
C-H: CCC(C)(C[Si](C)(C)C)c1c[c]c(P(C)C)c2cccnc12 + hydrogen atom, [H]; 110.6
C-H: CCC(C)(C[Si](C)(C)C)c1ccc(P(C)C)c2[c]ccnc12 + hydrogen atom, [H]; 110.5
C-H: CCC(C)(C[Si](C)(C)C)c1[c]cc(P(C)C)c2cccnc12 + hydrogen atom, [H]; 110.2
C-H: CCC(C)(C[Si](C)(C)C)c1ccc(P(C)C)c2cc[c]nc12 + hydrogen atom, [H]; 105.3
C-H: [CH2]C(CC)(C[Si](C)(C)C)c1ccc(P(C)C)c2cccnc12 + hydrogen atom, [H]; 101.7
C-H: [CH2][Si](C)(C)CC(C)(CC)c1ccc(P(C)C)c2cccnc12 + hydrogen atom, [H]; 101.1
C-H: [CH2]CC(C)(C[Si](C)(C)C)c1ccc(P(C)C)c2cccnc12 + hydrogen atom, [H]; 100.8
C-C: CC[C](C)C[Si](C)(C)C + CP(C)c1cc[c]c2ncccc12; 98.6
C-H: C[CH]C(C)(C[Si](C)(C)C)c1ccc(P(C)C)c2cccnc12 + hydrogen atom, [H]; 98.0
C-H: [CH2]P(C)c1ccc(C(C)(CC)C[Si](C)(C)C)c2ncccc12 + hydrogen atom, [H]; 97.0
C-H: CCC(C)([CH][Si](C)(C)C)c1ccc(P(C)C)c2cccnc12 + hydrogen atom, [H]; 96.6
C-Si: CCC(C)(C[Si](C)C)c1ccc(P(C)C)c2cccnc12 + methyl radical, [CH3]; 92.5
C-Si: [CH2]C(C)(CC)c1ccc(P(C)C)c2cccnc12 + C[Si](C)C; 90.9
C-C: methyl radical, [CH3] + [CH2]C(C)(C[Si](C)(C)C)c1ccc(P(C)C)c2cccnc12; 89.2
C-P: CCC(C)(C[Si](C)(C)C)c1cc[c]c2cccnc12 + C[P]C; 85.4
C-C: CC[C](C)c1ccc(P(C)C)c2cccnc12 + [CH2][Si](C)(C)C; 72.1
C-C: CC[C](C[Si](C)(C)C)c1ccc(P(C)C)c2cccnc12 + methyl radical, [CH3]; 71.8
C-C: ethyl radical, [CH2]C + C[C](C[Si](C)(C)C)c1ccc(P(C)C)c2cccnc12; 70.4
C-P: CCC(C)(C[Si](C)(C)C)c1ccc([P]C)c2cccnc12 + methyl radical, [CH3]; 69.8

C=C(c1ccco1)C1CC1

C-C: C=[C]C1CC1 + [c]1ccco1; 122.9
C-H: C=C(c1[c]cco1)C1CC1 + hydrogen atom, [H]; 119.9
C-H: C=C(c1c[c]co1)C1CC1 + hydrogen atom, [H]; 119.8
C-H: C=C(c1cc[c]o1)C1CC1 + hydrogen atom, [H]; 119.6
C-H: [CH]=C(c1ccco1)C1CC1 + hydrogen atom, [H]; 113.2
C-H: C=C(c1ccco1)C1[CH]C1 + hydrogen atom, [H]; 108.8
C-C: C=[C]c1ccco1 + [CH]1CC1; 104.5
C-H: C=C([C]1CC1)c1ccco1 + hydrogen atom, [H]; 96.8

CC(=O)C(O)Br

O-H: CC(=O)C([O])Br + hydrogen atom, [H]; 103.7
C-H: [CH2]C(=O)C(O)Br + hydrogen atom, [H]; 96.2
C-O: CC(=O)[CH]Br + hydroxyl radical, [OH]; 91.0
C-C: methyl radical, [CH3] + O=[C]C(O)Br; 89.9
C-H: CC(=O)[C](O)Br + hydrogen atom, [H]; 84.8
C-C: acetyl radical, C[C]=O + O[CH]Br; 82.1
C-Br: CC(=O)[CH]O + bromine atom, [Br]; 53.4

CC(=O)c1cnc(C(C)C)cn1

C-H: CC(=O)c1[c]nc(C(C)C)cn1 + hydrogen atom, [H]; 108.6
C-H: CC(=O)c1cnc(C(C)C)[c]n1 + hydrogen atom, [H]; 107.4
C-H: [CH2]C(C)c1cnc(C(C)=O)cn1 + hydrogen atom, [H]; 102.5
C-C: CC(=O)c1cn[c]cn1 + isopropyl radical, C[CH]C; 99.3
C-H: [CH2]C(=O)c1cnc(C(C)C)cn1 + hydrogen atom, [H]; 95.6
C-C: acetyl radical, C[C]=O + CC(C)c1cn[c]cn1; 93.7
C-C: methyl radical, [CH3] + CC(C)c1cnc([C]=O)cn1; 88.4
C-H: C[C](C)c1cnc(C(C)=O)cn1 + hydrogen atom, [H]; 85.0
C-C: C[CH]c1cnc(C(C)=O)cn1 + methyl radical, [CH3]; 75.6